Isomers, computed (isolated molecules, 298.15 K, ±0.02 eV):

C14H14N2O3S2

{"isomer": "O=S(=O)(c1ccc2ccccc2c1)[C@H]1CSN(/C=N\\O)C1", "relative_enthalpy_ev": 0.073}
{"isomer": "O=S(=O)(c1ccc2ccccc2c1)[C@H]1CSN(/C=N/O)C1", "relative_enthalpy_ev": 0.000}

C9H9NO3S

{"isomer": "C=C[C@H](S/C=C\\[N+](=O)[O-])c1ccco1", "relative_enthalpy_ev": 3.354}
{"isomer": "CS[C@H]1O[C@@H]1c1ccc([N+](=O)[O-])cc1", "relative_enthalpy_ev": 2.554}
{"isomer": "O=[N+]([O-])c1ccc(C(=S)CCO)cc1", "relative_enthalpy_ev": 1.965}
{"isomer": "CSCC(=O)c1ccc([N+](=O)[O-])cc1", "relative_enthalpy_ev": 1.471}
{"isomer": "CS(=O)(=O)CC(=C=O)c1ccncc1", "relative_enthalpy_ev": 0.000}